**Reaction enthalpies from bond strengths, calculated (gas phase, 298.15 K, bond dissociation enthalpies in kcal/mol, machine-learned potential, ±0.5 kcal/mol)**

CN(C)C(=O)CC1CO1 + C (methane) → CCC(=O)N(C)C + C1CO1 (ethylene oxide): ΔH 7.1 kcal/mol
  broken: C-C in CN(C)C(=O)CC1CO1 93.2, C-H in C (methane) 104.7
  formed: C-C in CCC(=O)N(C)C 86.9, C-H in C1CO1 (ethylene oxide) 103.9